Geometry, calculated (gas phase, Å, at the energy minimum)

39
C13H23ClFN
H -0.951 4.248 1.901
H 1.496 -2.400 -2.602
H -2.749 -0.406 -0.936
H -2.604 2.429 2.512
H 1.061 1.994 2.005
H -1.814 0.490 -2.119
C -1.755 -0.294 -1.367
C 0.016 -1.939 -1.117
H 1.825 -3.538 0.217
Cl 1.260 0.304 -2.101
H -1.938 -2.422 -1.941
H 0.170 1.970 -0.561
H -1.031 -0.280 0.675
H -3.052 2.260 0.805
H 3.292 -1.136 -0.964
H 3.039 -3.577 -1.047
C 0.032 1.742 2.266
H 0.689 -3.811 -1.932
N -0.674 1.604 -0.141
C 1.660 -0.713 0.333
H -0.330 -2.391 -0.180
H -0.029 0.665 2.418
H 0.259 3.948 0.654
H -2.527 0.852 1.736
C 0.538 -0.573 -0.686
C -0.759 3.715 0.971
C 2.217 -2.987 -0.641
C -1.212 -1.612 -1.966
C 2.759 -1.640 -0.158
F 1.099 -1.279 1.484
H -1.448 4.075 0.208
C 1.104 -2.834 -1.680
H -0.916 -1.467 -3.005
H 3.465 -1.784 0.659
C -2.366 1.919 1.579
H 2.051 0.264 0.620
H -0.203 2.229 3.213
C -0.926 2.214 1.168
C -0.747 0.163 -0.282

Structure: CC(C)(C)N[C@H]1CC[C@H]2CCC[C@H](F)[C@@]21Cl

39
C13H23ClFN
N 0.025 1.388 -0.941
H 1.041 -0.730 3.884
H -2.907 2.116 -2.472
H -3.001 2.733 -0.007
H 0.575 1.840 -0.221
H -0.224 3.997 -0.701
H -0.281 -2.316 0.525
H -1.413 1.446 -3.152
C 1.669 -2.837 1.180
H 1.944 -2.290 -1.530
H 0.409 -3.145 -1.607
H -2.375 1.163 0.480
H -2.375 0.505 -2.004
H 2.392 -0.591 2.764
H -0.558 -0.487 2.035
C 1.334 -2.476 2.629
H 0.942 -0.419 -2.498
H -0.646 -1.167 -2.431
H -1.531 2.633 0.975
C -2.085 2.165 0.161
H -0.261 3.551 -2.410
C 0.753 -2.064 0.252
C 1.374 -0.965 2.873
C 0.842 -0.550 0.453
Cl 2.522 0.020 0.114
C -0.083 -0.031 -0.649
H -1.091 -0.279 -0.291
C -0.837 3.552 -1.486
C 0.889 -2.231 -1.262
C -1.233 2.129 -1.112
C 0.249 -0.951 -1.850
H 0.334 -2.852 2.864
H 2.708 -2.592 0.956
H 1.545 -3.910 1.021
H -1.722 4.176 -1.618
C 0.493 -0.219 1.890
H 2.023 -2.968 3.315
F 0.588 1.148 2.126
C -2.028 1.508 -2.255

Structure: CC(C)(C)N[C@H]1CC[C@H]2CCC[C@@H](F)[C@@]21Cl

39
C13H23ClFN
F 1.472 -2.235 -0.328
H 1.014 0.239 -3.530
H -3.173 -0.153 -1.426
C 0.882 0.791 2.218
H 2.521 -0.487 1.633
H -2.886 -0.419 0.853
H -2.263 1.211 1.030
C -2.384 0.503 -1.061
H 0.449 -1.054 -4.569
C -1.052 0.125 -1.711
C 0.411 -0.674 -3.549
H 2.239 -0.409 3.382
C 1.760 2.036 2.261
C -0.472 -0.916 -0.756
H 1.176 -1.365 2.352
H 0.321 0.920 4.310
H -0.370 0.980 -1.615
H -0.672 -1.028 1.398
H -2.669 1.526 -1.302
H 2.259 2.119 3.225
H -0.825 0.009 3.331
C 0.946 -1.251 -1.156
H -1.410 0.468 -3.807
H 2.077 -1.873 -2.851
N 0.276 0.765 0.874
C -0.724 -0.271 0.620
H -0.775 1.772 3.218
Cl -1.470 -2.425 -0.809
C 1.030 -1.705 -2.601
H 1.160 2.937 2.114
H -1.676 -1.191 -3.284
C 1.754 -0.444 2.406
H 1.536 -0.348 -0.990
H 0.512 -2.660 -2.692
H 2.514 1.993 1.477
C -1.026 -0.323 -3.160
H -0.135 1.675 0.703
C -0.164 0.875 3.334
C -2.160 0.289 0.459

Structure: CC(C)(C)N[C@H]1CC[C@@H]2CCC[C@H](F)[C@]21Cl

29
C9H19N
H 3.358 -0.770 0.111
H 0.051 -2.219 1.544
H 1.811 0.429 -1.280
H -1.759 2.517 1.613
H -0.251 1.894 -1.768
C -0.357 2.142 -0.712
H -0.444 1.397 1.952
H 1.056 -1.053 -1.861
H -2.115 0.820 1.949
H -0.039 -2.643 -0.167
C -1.316 1.171 -0.035
H -1.551 -0.829 0.157
H -3.094 2.310 -0.515
H -2.647 1.096 -1.730
C 1.504 -0.573 -0.989
C -2.698 1.305 -0.663
H 2.440 -2.336 1.535
H 0.629 2.117 -0.249
H -3.395 0.598 -0.208
C 0.461 -0.596 0.131
H 2.154 -3.453 0.219
H 3.227 -1.900 -1.219
C 2.660 -1.410 -0.430
C 2.004 -2.424 0.541
H 0.828 0.026 0.960
H -0.740 3.159 -0.628
C 0.514 -2.057 0.571
N -0.881 -0.211 -0.286
C -1.411 1.495 1.459

Structure: CC(C)(C)NC1CCCC1